Isomers of C5H8F2N2O, computed (gas phase, 298.15 K, from a machine-learned potential, ±0.8 kJ/mol)

| isomer | enthalpy above the lowest of these (kJ/mol) |
| --- | --- |
| CC(=O)N[C@H]1C[N@@]1C(F)F | 8.4 |
| CC(=O)N[C@H]1C[N@]1C(F)F | 0.0 |